**Conformers, computed (isolated molecules, atoms numbered as in the SMILES, hydrogens last, machine-learned potential, ±0.004 eV)**

**C1CC[C@H](C[C@H]2C[C@@H]3CCSC[C@H]3C2)COC1**

conformer	shape	relative energy (eV)
1	C3-C4-C5-C6 179°; C4-C5-C6-C7 -176°; C7 on C8 equatorial; C14 on C13 equatorial	0.000
2	C3-C4-C5-C6 66°; C4-C5-C6-C7 64°; C7 on C8 equatorial; C14 on C13 equatorial	0.127
3	C3-C4-C5-C6 76°; C4-C5-C6-C7 167°; C7 on C8 equatorial; C14 on C13 equatorial	0.201
4	C3-C4-C5-C6 -51°; C4-C5-C6-C7 167°; C7 on C8 equatorial; C14 on C13 equatorial	0.208
5	C3-C4-C5-C6 74°; C4-C5-C6-C7 64°	0.228

**C1CCC(C[C@H]2CC[C@H]3COCC[C@H]3O2)C1**

conformer	shape	relative energy (eV)
1	C3-C4-C5-C6 -63°; C4-C5-C6-C7 177°; C5 on C6 equatorial; C10 on C9 axial; C13 on C14 equatorial; C8 on C9 equatorial; O15 on C14 axial	0.000
2	C3-C4-C5-C6 177°; C4-C5-C6-C7 60°; C5 on C6 equatorial; C10 on C9 axial; C13 on C14 equatorial; C8 on C9 equatorial; O15 on C14 axial	0.031
3	C3-C4-C5-C6 -70°; C4-C5-C6-C7 -61°; C5 on C6 equatorial; C10 on C9 axial; C13 on C14 equatorial; C8 on C9 equatorial; O15 on C14 axial	0.059
4	C3-C4-C5-C6 78°; C4-C5-C6-C7 -175°; C5 on C6 equatorial; C10 on C9 axial; C13 on C14 equatorial; C8 on C9 equatorial; O15 on C14 axial	0.075
5	C3-C4-C5-C6 -80°; C4-C5-C6-C7 65°; C5 on C6 equatorial; C10 on C9 axial; C13 on C14 equatorial; C8 on C9 equatorial; O15 on C14 axial	0.078

**C1CCC(C[C@H]2CC[C@H]3COCC[C@@H]3O2)C1**

conformer	shape	relative energy (eV)
1	C3-C4-C5-C6 177°; C4-C5-C6-C7 66°	0.000
2	C3-C4-C5-C6 69°; C4-C5-C6-C7 171°	0.009
3	C3-C4-C5-C6 179°; C4-C5-C6-C7 -50°	0.012
4	C3-C4-C5-C6 160°; C4-C5-C6-C7 70°	0.039
5	C3-C4-C5-C6 178°; C4-C5-C6-C7 162°	0.045

**C1CCC(C[C@H]2CC[C@H]3SCC[C@H]23)CC1**

conformer	shape	relative energy (eV)
1	C3-C4-C5-C6 -176°; C4-C5-C6-C7 60°; C5 on C4 axial	0.000
2	C3-C4-C5-C6 -68°; C4-C5-C6-C7 74°; C5 on C4 equatorial	0.012
3	C3-C4-C5-C6 144°; C4-C5-C6-C7 -68°; C5 on C4 equatorial	0.015
4	C3-C4-C5-C6 63°; C4-C5-C6-C7 136°; C5 on C4 equatorial	0.040
5	C3-C4-C5-C6 -136°; C4-C5-C6-C7 180°; C5 on C4 axial	0.064

**C1CCC(C[C@H]2CC[C@@H]3SCC[C@@H]23)CC1**

conformer	shape	relative energy (eV)
1	C3-C4-C5-C6 63°; C4-C5-C6-C7 65°; C5 on C4 axial	0.000
2	C3-C4-C5-C6 170°; C4-C5-C6-C7 85°; C5 on C4 axial	0.053
3	C3-C4-C5-C6 59°; C4-C5-C6-C7 65°	0.177
4	C3-C4-C5-C6 -178°; C4-C5-C6-C7 66°	0.188
5	C3-C4-C5-C6 131°; C4-C5-C6-C7 -45°; C5 on C4 axial	0.193

**C1CCC(C[C@H]2CCCCOC2)CC1**

conformer	shape	relative energy (eV)
1	C3-C4-C5-C6 -61°; C4-C5-C6-C7 175°; C5 on C4 equatorial	0.000
2	C3-C4-C5-C6 56°; C4-C5-C6-C7 56°; C5 on C4 axial	0.063
3	C3-C4-C5-C6 57°; C4-C5-C6-C7 152°; C5 on C4 equatorial	0.087
4	C3-C4-C5-C6 119°; C4-C5-C6-C7 66°; C5 on C4 equatorial	0.089
5	C3-C4-C5-C6 175°; C4-C5-C6-C7 97°; C5 on C4 equatorial	0.100